Geometry and vibrations of C#Cc1nc(OCC)ncc1NC(C)=O, C10H11N3O2 (calculated, isolated molecules, Å, at the energy minimum)

26
C#Cc1nc(OCC)ncc1NC(C)=O C10H11N3O2
C 3.1764 1.2005 -0.4506
H 5.1839 1.5419 -1.0366
C 4.1950 1.8697 -1.3397
H -0.1858 1.5600 -4.7441
H -4.7680 -1.3766 2.3251
H 1.5687 -0.0225 1.4891
C -1.4443 -0.6333 0.4597
C -0.3235 0.7822 -2.6174
H -1.8828 -2.4127 2.3504
H -2.3939 -0.8254 2.9124
O -2.6005 -1.1492 0.8820
N -0.4106 -0.5880 1.2918
H 4.1320 2.9475 -1.1952
H -4.1165 -2.5571 3.4689
C -2.6390 -1.6380 2.2297
H 4.0402 1.6507 -2.3942
C -0.3402 0.3110 -1.2619
C 0.8242 0.4144 -0.4822
N -1.4743 -0.2090 -0.8022
H 1.8740 1.2450 -2.0222
N 1.9698 0.9695 -1.0582
C -4.0319 -2.1669 2.4560
C 0.7243 -0.0643 0.8216
H -4.2559 -2.9678 1.7547
O 3.4051 0.9166 0.7081
C -0.2267 1.2019 -3.7448

Harmonic vibrations (cm^-1): 31, 39, 49, 80, 93, 108, 114, 136, 175, 202, 258, 286, 316, 350, 378, 408, 435, 472, 500, 543, 551, 627, 646, 652, 671, 681, 715, 769, 809, 820, 838, 899, 974, 984, 1001, 1023, 1058, 1104, 1144, 1163, 1188, 1224, 1273, 1302, 1306, 1378, 1387, 1406, 1423, 1434, 1474, 1480, 1494, 1498, 1507, 1528, 1543, 1614, 1634, 1762, 2166, 3053, 3055, 3061, 3104, 3131, 3134, 3142, 3167, 3248, 3456, 3600
Zero-point energy: 5.473 eV
Entropy at 298.15 K (vibrations below 60 cm^-1 counted as 60): 519.4 J/(mol K)
Rotational constants (GHz): 1.152, 0.319, 0.251